Proton affinities of NCC(=O)c1cccc(C(N)=O)c1 (calculated, isolated molecules, 298.15 K, ±2 kJ/mol)

ion formed: atom | proton affinity (kJ/mol)
NC(=O)c1cccc(C(=O)C[NH3+])c1: N | 929.5
NCC(=[OH+])c1cccc(C(N)=O)c1: O | 907.3
NCC(=O)c1cccc(C(N)=[OH+])c1: O | 883.8